Reaction energies (calculated, isolated molecules, 298.15 K, ±0.8 kcal/mol)

{"reaction": "COc1cccc(C=CC[N+](=O)[O-])c1 + 3 [H][H] → COc1cccc(C=CCN)c1 + 2 O", "heat_of_reaction_kcal_per_mol": -103.5}
{"reaction": "CS(=O)(=O)CC=Cc1cccc(Br)c1 + O → CS(=O)(=O)CC(O)Cc1cccc(Br)c1", "heat_of_reaction_kcal_per_mol": -10.4}
{"reaction": "CS(=O)(=O)CC=Cc1cccc(C#N)c1 + Cl → CS(=O)(=O)CCC(Cl)c1cccc(C#N)c1", "heat_of_reaction_kcal_per_mol": -12.3}